Conformers of CN(C)c1cccc(S(=O)(=O)NCBr)c1, computed (isolated molecules, atoms numbered as in the SMILES, hydrogens last, ±0.004 eV)

| conformer | shape | energy above the lowest (eV) |
| --- | --- | --- |
| 1 | C1-N2-C4-C5 17°; C7-C8-S9-O10 -14°; C8-S9-N12-C13 -69°; S9-N12-C13-Br14 88° | 0.000 |
| 2 | C1-N2-C4-C5 165°; C7-C8-S9-O10 -162°; C8-S9-N12-C13 64°; S9-N12-C13-Br14 154° | 0.133 |
| 3 | C1-N2-C4-C5 -166°; C7-C8-S9-O10 -28°; C8-S9-N12-C13 66°; S9-N12-C13-Br14 146° | 0.136 |
| 4 | C1-N2-C4-C5 167°; C7-C8-S9-O10 163°; C8-S9-N12-C13 -65°; S9-N12-C13-Br14 -153° | 0.136 |